## Conformers (calculated, gas phase, atoms numbered as in the SMILES, hydrogens last, machine-learned potential, ±0.1 kcal/mol)

### C=C(CC)c1c(C(N)=O)cc(Cl)c(CC(=O)c2ccccc2)c1O

| conformer | shape | energy above the lowest (kcal/mol) |
| --- | --- | --- |
| 1 | C1-C2-C3-C4 -3°; C1-C2-C5-C6 103°; C5-C6-C7-N8 -28°; C6-C7-N8-H32 4°; C11-C13-C14-C15 108°; hydrogen bond O24-H···O16 1.75 Å | 0.00 |
| 2 | C1-C2-C3-C4 -112°; C1-C2-C5-C6 -120°; C5-C6-C7-N8 -145°; C6-C7-N8-H32 18°; C11-C13-C14-C15 -94° | 1.06 |
| 3 | C1-C2-C3-C4 6°; C1-C2-C5-C6 -118°; C5-C6-C7-N8 -147°; C6-C7-N8-H32 175°; C11-C13-C14-C15 -86° | 1.43 |
| 4 | C1-C2-C3-C4 -3°; C1-C2-C5-C6 96°; C5-C6-C7-N8 -144°; C6-C7-N8-H32 19°; C11-C13-C14-C15 128° | 1.74 |
| 5 | C1-C2-C3-C4 -4°; C1-C2-C5-C6 96°; C5-C6-C7-N8 -144°; C6-C7-N8-H32 174°; C11-C13-C14-C15 -127° | 1.82 |

### C[C@H]1CN[C@@H](NC[C@@H]2CCCC[C@H]2O)NC1

| conformer | shape | energy above the lowest (kcal/mol) |
| --- | --- | --- |
| 1 | N4-C5-N6-C7 -171°; C5-N6-C7-C8 -177°; N6-C7-C8-C9 -172°; C12-C13-O14-H38 159°; C1 on C2 equatorial; N6 on C5 axial; C7 on C8 equatorial; O14 on C13 equatorial; hydrogen bond O14-H···N6 1.89 Å | 0.00 |
| 2 | N4-C5-N6-C7 -151°; C5-N6-C7-C8 -71°; N6-C7-C8-C9 84°; C12-C13-O14-H38 59°; C1 on C2 axial; N6 on C5 equatorial; C7 on C8 equatorial; O14 on C13 equatorial | 6.11 |
| 3 | N4-C5-N6-C7 -93°; C5-N6-C7-C8 61°; N6-C7-C8-C9 -177°; C12-C13-O14-H38 178°; hydrogen bond O14-H···N4 2.09 Å | 7.58 |
| 4 | N4-C5-N6-C7 -169°; C5-N6-C7-C8 -171°; N6-C7-C8-C9 -178°; C12-C13-O14-H38 176°; hydrogen bond O14-H···N6 2.03 Å | 9.81 |
| 5 | N4-C5-N6-C7 -168°; C5-N6-C7-C8 -179°; N6-C7-C8-C9 -58°; C12-C13-O14-H38 -171° | 10.17 |